Conformers (calculated, gas phase, atoms numbered as in the SMILES, hydrogens last, machine-learned potential, ±0.4 kJ/mol):

**O=C(O[C@H]1OCC[C@H]1[N+](=O)[O-])n1nnnc1NO**

conformer	shape	energy above the lowest (kJ/mol)
1	O1-C2-O3-C4 5°; C2-O3-C4-O5 92°; C7-C8-N9-O10 -17°; O1-C2-N12-N13 -169°; N15-C16-N17-O18 -129°; hydrogen bond O18-H···O1 2.04 Å	0.00
2	O1-C2-O3-C4 3°; C2-O3-C4-O5 92°; C7-C8-N9-O10 164°; O1-C2-N12-N13 175°; N15-C16-N17-O18 126°; hydrogen bond O18-H···O1 2.03 Å	0.12
3	O1-C2-O3-C4 5°; C2-O3-C4-O5 94°; C7-C8-N9-O10 -15°; O1-C2-N12-N13 -173°; N15-C16-N17-O18 30°; hydrogen bond N17-H···O1 2.13 Å	0.42
4	O1-C2-O3-C4 -3°; C2-O3-C4-O5 157°; C7-C8-N9-O10 -141°; O1-C2-N12-N13 171°; N15-C16-N17-O18 128°; hydrogen bond O18-H···O1 2.04 Å	3.95
5	O1-C2-O3-C4 -1°; C2-O3-C4-O5 156°; C7-C8-N9-O10 39°; O1-C2-N12-N13 -175°; N15-C16-N17-O18 31°; hydrogen bond N17-H···O1 2.13 Å	4.78

**O=C(O)[C@H]1N[C@@H]1C1CC1**

conformer	shape	energy above the lowest (kJ/mol)
1	O1-C2-O3-H10 -1°; O1-C2-C4-N5 -21°; N5-C6-C7-C8 111°	0.00
2	O1-C2-O3-H10 0°; O1-C2-C4-N5 -20°; N5-C6-C7-C8 -125°	2.01
3	O1-C2-O3-H10 -175°; O1-C2-C4-N5 177°; N5-C6-C7-C8 -57°; hydrogen bond O3-H···N5 1.98 Å	5.53
4	O1-C2-O3-H10 -174°; O1-C2-C4-N5 176°; N5-C6-C7-C8 170°; hydrogen bond O3-H···N5 1.97 Å	6.68
5	O1-C2-O3-H10 1°; O1-C2-C4-N5 156°; N5-C6-C7-C8 -180°	6.97